**Tautomers, calculated (isolated molecules, 298.15 K, ±1.7 kJ/mol)**

tautomer A,tautomer B,ΔH (A to B) (kJ/mol),ΔG (A to B) (kJ/mol),B at equilibrium (%)
NC1=CC2C=CCC1C2,N=C1CC2C=CCC1C2,-30,-29,>99
NC1=CC2C=CCC1C2,NC1=C2CC=CC(C1)C2,107,107,<1
CCN1CCCCC1=O,CCN1CCCC=C1O,101,102,<1
CC(=O)NC(C)CCN,CC(O)=NC(C)CCN,42,48,<1
CC(=O)NC(C)CCN,C=C(O)NC(C)CCN,116,120,<1